Conformers (calculated, isolated molecules, atoms numbered as in the SMILES, hydrogens last, ±0.1 kcal/mol):

**CN(C)[C@@H](C=O)/C=C/C=O**

| conformer | shape | relative energy (kcal/mol) |
| --- | --- | --- |
| 1 | C1-N2-C4-C5 163°; N2-C4-C5-O6 136°; N2-C4-C7-C8 99°; C7-C8-C9-O10 180° | 0.00 |
| 2 | C1-N2-C4-C5 -176°; N2-C4-C5-O6 -137°; N2-C4-C7-C8 134°; C7-C8-C9-O10 178° | 0.05 |
| 3 | C1-N2-C4-C5 -52°; N2-C4-C5-O6 146°; N2-C4-C7-C8 17°; C7-C8-C9-O10 -180° | 1.58 |
| 4 | C1-N2-C4-C5 -174°; N2-C4-C5-O6 -138°; N2-C4-C7-C8 138°; C7-C8-C9-O10 1° | 1.69 |
| 5 | C1-N2-C4-C5 177°; N2-C4-C5-O6 -139°; N2-C4-C7-C8 -26°; C7-C8-C9-O10 -1° | 2.05 |

**CN(C)[C@@H](C=O)/C=C\C=O**

| conformer | shape | relative energy (kcal/mol) |
| --- | --- | --- |
| 1 | C1-N2-C4-C5 -177°; N2-C4-C5-O6 -141°; N2-C4-C7-C8 146°; C7-C8-C9-O10 -179° | 0.00 |
| 2 | C1-N2-C4-C5 162°; N2-C4-C5-O6 135°; N2-C4-C7-C8 100°; C7-C8-C9-O10 -8° | 0.06 |
| 3 | C1-N2-C4-C5 -72°; N2-C4-C5-O6 137°; N2-C4-C7-C8 96°; C7-C8-C9-O10 -178° | 0.10 |
| 4 | C1-N2-C4-C5 62°; N2-C4-C5-O6 -137°; N2-C4-C7-C8 -39°; C7-C8-C9-O10 180° | 0.80 |

**CN(C)[C@@H](C=O)/C=C/O**

| conformer | shape | relative energy (kcal/mol) |
| --- | --- | --- |
| 1 | C1-N2-C4-C5 -73°; N2-C4-C5-O6 133°; N2-C4-C7-C8 103°; C7-C8-O9-H20 -1° | 0.00 |
| 2 | C1-N2-C4-C5 63°; N2-C4-C5-O6 -133°; N2-C4-C7-C8 133°; C7-C8-O9-H20 -180° | 0.71 |
| 3 | C1-N2-C4-C5 56°; N2-C4-C5-O6 -137°; N2-C4-C7-C8 -30°; C7-C8-O9-H20 -177° | 1.33 |
| 4 | C1-N2-C4-C5 -72°; N2-C4-C5-O6 143°; N2-C4-C7-C8 -102°; C7-C8-O9-H20 0° | 2.04 |
| 5 | C1-N2-C4-C5 -73°; N2-C4-C5-O6 145°; N2-C4-C7-C8 -111°; C7-C8-O9-H20 175° | 2.57 |

**CN(C)[C@@H](C=O)/C=C\c1ccc([N+](=O)[O-])cc1**

| conformer | shape | relative energy (kcal/mol) |
| --- | --- | --- |
| 1 | C1-N2-C4-C5 -176°; N2-C4-C5-O6 -140°; N2-C4-C7-C8 140°; C7-C8-C9-C10 -142°; C11-C12-N13-O14 1° | 0.00 |
| 2 | C1-N2-C4-C5 -70°; N2-C4-C5-O6 160°; N2-C4-C7-C8 127°; C7-C8-C9-C10 47°; C11-C12-N13-O14 179° | 1.59 |
| 3 | C1-N2-C4-C5 -71°; N2-C4-C5-O6 145°; N2-C4-C7-C8 106°; C7-C8-C9-C10 53°; C11-C12-N13-O14 1° | 1.97 |
| 4 | C1-N2-C4-C5 162°; N2-C4-C5-O6 139°; N2-C4-C7-C8 126°; C7-C8-C9-C10 126°; C11-C12-N13-O14 0° | 2.98 |
| 5 | C1-N2-C4-C5 161°; N2-C4-C5-O6 140°; N2-C4-C7-C8 124°; C7-C8-C9-C10 118°; C11-C12-N13-O14 178° | 3.03 |

**CN(C)/C=C/[C@@H](C=O)C1CCC1**

| conformer | shape | relative energy (kcal/mol) |
| --- | --- | --- |
| 1 | C1-N2-C4-C5 -8°; C4-C5-C6-C7 108°; C5-C6-C7-O8 113°; C5-C6-C9-C10 171° | 0.00 |
| 2 | C1-N2-C4-C5 147°; C4-C5-C6-C7 119°; C5-C6-C7-O8 114°; C5-C6-C9-C10 171° | 0.15 |
| 3 | C1-N2-C4-C5 9°; C4-C5-C6-C7 123°; C5-C6-C7-O8 124°; C5-C6-C9-C10 -48° | 0.95 |
| 4 | C1-N2-C4-C5 -147°; C4-C5-C6-C7 -41°; C5-C6-C7-O8 113°; C5-C6-C9-C10 168° | 1.00 |
| 5 | C1-N2-C4-C5 147°; C4-C5-C6-C7 -32°; C5-C6-C7-O8 115°; C5-C6-C9-C10 168° | 1.15 |

**CN(C)/C=C/[C@@H](C=O)CCO**

| conformer | shape | relative energy (kcal/mol) |
| --- | --- | --- |
| 1 | C1-N2-C4-C5 -147°; C4-C5-C6-C7 108°; C5-C6-C7-O8 121°; C5-C6-C9-C10 -40°; C6-C9-C10-O11 -50°; hydrogen bond O11-H···O8 2.06 Å | 0.00 |
| 2 | C1-N2-C4-C5 -8°; C4-C5-C6-C7 108°; C5-C6-C7-O8 109°; C5-C6-C9-C10 174°; C6-C9-C10-O11 -60° | 0.77 |
| 3 | C1-N2-C4-C5 149°; C4-C5-C6-C7 123°; C5-C6-C7-O8 122°; C5-C6-C9-C10 68°; C6-C9-C10-O11 60° | 0.84 |
| 4 | C1-N2-C4-C5 10°; C4-C5-C6-C7 113°; C5-C6-C7-O8 122°; C5-C6-C9-C10 66°; C6-C9-C10-O11 -73° | 0.87 |
| 5 | C1-N2-C4-C5 10°; C4-C5-C6-C7 115°; C5-C6-C7-O8 110°; C5-C6-C9-C10 173°; C6-C9-C10-O11 -59° | 0.98 |